**Vibrations, calculated (gas phase, harmonic)**

COCC[C@H](N)c1ccc(C(F)(F)F)cc1, C11H14F3NO

Vibrational wavenumbers, cm⁻¹: 4, 30, 37, 44, 92, 113, 135, 157, 210, 239, 242, 276, 298, 313, 353, 403, 406, 413, 444, 507, 512, 538, 585, 613, 643, 668, 756, 770, 820, 832, 857, 873, 901, 920, 978, 992, 1002, 1036, 1064, 1090, 1096, 1121, 1133, 1170, 1174, 1185, 1197, 1203, 1210, 1217, 1244, 1282, 1294, 1336, 1340, 1347, 1359, 1387, 1416, 1428, 1451, 1469, 1482, 1500, 1512, 1527, 1556, 1629, 1658, 1669, 2950, 2972, 2999, 3012, 3047, 3056, 3097, 3142, 3174, 3198, 3212, 3213, 3501, 3594
Zero-point energy: 633.6 kJ/mol
Entropy at 298.15 K (vibrations below 60 cm^-1 counted as 60): 528.9 J/(mol K)
Rotational constants (GHz): 1.840, 0.174, 0.170

FC(F)(F)OC[C@H]1Cc2scnc21, C7H6F3NOS

Vibrational wavenumbers, cm⁻¹: 19, 40, 56, 115, 166, 170, 225, 258, 389, 440, 454, 459, 508, 591, 603, 626, 635, 686, 707, 750, 794, 817, 856, 901, 913, 1002, 1063, 1082, 1103, 1166, 1192, 1198, 1209, 1245, 1260, 1272, 1280, 1312, 1351, 1385, 1412, 1446, 1484, 1525, 1568, 3057, 3078, 3088, 3119, 3139, 3232
Zero-point energy: 337.6 kJ/mol
Entropy at 298.15 K (vibrations below 60 cm^-1 counted as 60): 448.2 J/(mol K)
Rotational constants (GHz): 2.156, 0.280, 0.268

O=C(O)C[C@H]1CC[C@H](C(F)(F)F)C1=O, C8H9F3O3

Vibrational wavenumbers, cm⁻¹: 34, 49, 62, 103, 110, 141, 195, 243, 253, 297, 328, 371, 414, 501, 506, 522, 560, 581, 586, 641, 661, 690, 740, 785, 843, 878, 903, 912, 965, 994, 1018, 1071, 1120, 1139, 1159, 1176, 1191, 1202, 1229, 1256, 1284, 1304, 1309, 1325, 1333, 1347, 1378, 1409, 1429, 1459, 1500, 1513, 1808, 1815, 3028, 3057, 3065, 3072, 3078, 3110, 3122, 3137, 3768
Zero-point energy: 449.1 kJ/mol
Entropy at 298.15 K (vibrations below 60 cm^-1 counted as 60): 473.9 J/(mol K)
Rotational constants (GHz): 1.472, 0.396, 0.373

OCc1ccc2c[nH]nc2c1, C8H8N2O

Vibrational wavenumbers, cm⁻¹: 53, 111, 212, 239, 275, 341, 386, 424, 440, 532, 598, 607, 664, 686, 748, 756, 788, 816, 829, 891, 941, 957, 976, 990, 1065, 1075, 1152, 1172, 1203, 1218, 1261, 1302, 1331, 1362, 1400, 1423, 1434, 1497, 1507, 1516, 1550, 1599, 1686, 3028, 3094, 3184, 3190, 3201, 3273, 3668, 3834
Zero-point energy: 397.7 kJ/mol
Entropy at 298.15 K (vibrations below 60 cm^-1 counted as 60): 385.7 J/(mol K)
Rotational constants (GHz): 3.157, 0.700, 0.594

C=C(CO/C=C\CC(=O)O)NC(C)=O, C9H13NO4

Vibrational wavenumbers, cm⁻¹: 15, 28, 58, 74, 80, 87, 99, 130, 146, 184, 214, 256, 308, 376, 411, 442, 453, 506, 513, 562, 592, 647, 655, 666, 691, 725, 742, 768, 885, 895, 906, 928, 958, 968, 995, 1008, 1046, 1058, 1065, 1087, 1160, 1173, 1239, 1265, 1287, 1292, 1310, 1324, 1392, 1408, 1412, 1430, 1448, 1465, 1488, 1501, 1506, 1573, 1707, 1721, 1758, 1803, 3024, 3047, 3058, 3095, 3126, 3137, 3164, 3172, 3173, 3222, 3296, 3559, 3771
Zero-point energy: 572.6 kJ/mol
Entropy at 298.15 K (vibrations below 60 cm^-1 counted as 60): 523.4 J/(mol K)
Rotational constants (GHz): 0.907, 0.465, 0.332

N#CC[SiH2]CC(F)(F)F, C4H6F3NSi

Vibrational wavenumbers, cm⁻¹: 23, 40, 106, 118, 160, 223, 353, 359, 364, 453, 511, 532, 546, 608, 652, 695, 746, 792, 844, 865, 904, 955, 964, 1072, 1154, 1182, 1198, 1260, 1287, 1331, 1444, 1457, 2274, 2283, 2288, 3065, 3069, 3123, 3125
Zero-point energy: 253.8 kJ/mol
Entropy at 298.15 K (vibrations below 60 cm^-1 counted as 60): 415.1 J/(mol K)
Rotational constants (GHz): 2.146, 0.886, 0.756